**Binding of pairs of molecules (computed, gas phase, best geometry found, against the relaxed molecules far apart, from a machine-learned potential, ±0.1 kcal/mol)**

pair	interaction energy (kcal/mol)	closest contact
dimethylamine (CNC) with chlorobenzene (Clc1ccccc1)	-4.0	N···H 2.40 Å
Oc1cncs1 with ethylene (C=C)	-4.6	H···C 2.34 Å
chlorobenzene (Clc1ccccc1) with 2-pyridone (O=c1cccc[nH]1)	-5.9	H···O 2.98 Å
C=CS(C)(=O)=O with acetonitrile (CC#N)	-7.7	H···N 2.54 Å